## Calculated isomers of C12H9FN2O2 (isolated molecules, 298.15 K, ±3 kJ/mol)

isomer: ΔH relative to the lowest isomer listed (kJ/mol)
CC(=O)Oc1ccnc(-c2ccc(F)cc2)n1: 29.5
O=C(O)Cc1ccnc(-c2ccc(F)cc2)n1: 0.0